Computed reaction energies (isolated molecules, 298.15 K, from a machine-learned potential, ±2 kJ/mol):

reaction: ΔH (kJ/mol) | Gibbs energy of reaction (kJ/mol)
- NCC1CC(F)CO1 + C (methane) → CC1CC(F)CO1 + CN (methylamine): 23 | 14
- NCC1CC(F)CO1 + ClCl (chlorine) → NC(Cl)C1CC(F)CO1 + Cl (hydrogen chloride): -147 | -142
- NCC1CC(N)CO1 + C (methane) → CC1CC(N)CO1 + CN (methylamine): 22 | 13
- NCC1CC(N)CO1 + ClCl (chlorine) → NCC1CC(N)(Cl)CO1 + Cl (hydrogen chloride): -149 | -146
- NCC1CC(O)CO1 → NCC1CC=CO1 + O (water): 45 | -7
- NCC1CC(O)CO1 + C (methane) → CC1CC(O)CO1 + CN (methylamine): 38 | 25
- NCC1CC(S)CO1 + C (methane) → CC1CC(S)CO1 + CN (methylamine): 26 | 16
- NCC1CC(S)CO1 + ClCl (chlorine) → NCC1CC(S)(Cl)CO1 + Cl (hydrogen chloride): -117 | -113